Car of single atoms of C, H, N and O, C7H6N6O6, calculated

Start (Å):
C (-4.07, 0.07, 0.02); O (-1.62, -0.09, 0.10); H (-0.49, 0.04, -0.01); C (0.65, -0.05, 0.03); N (1.90, 0.04, -0.01); O (3.15, -0.01, -0.07); H (4.11, 0.21, 0.04); C (4.12, 1.38, 0.02); N (3.03, 1.55, 0.03); O (1.95, 1.74, -0.09); H (1.37, 2.92, -0.04); C (0.37, 3.24, -0.01); N (-0.72, 3.29, 0.01); O (-1.84, 3.08, -0.08); H (-2.41, 1.99, -0.04); C (-3.29, 1.58, -0.04); N (-4.14, 1.19, 0.01); O (-1.25, -1.21, 0.04); H (-3.65, -1.30, 0.02); C (-3.08, -2.30, 0.05); N (-1.87, -2.19, -0.05); O (3.68, -1.20, -0.13); H (1.33, -1.09, 0.02); C (1.92, -2.21, -0.01); N (3.03, -2.25, 0.03)

Relaxed: C2HNO and 5 CHNO
Energy released: 55.6 eV, ±2%

Relaxed positions (Å):
C (-5.76, 0.10, 0.13); O (-2.41, 0.07, 0.43); H (-0.35, 0.33, 0.15); C (0.71, 0.23, 0.04); N (1.84, 0.07, -0.07); O (3.05, -0.09, -0.19); H (3.88, 1.67, -0.12); C (3.88, 2.74, -0.07); N (3.71, 3.88, -0.04); O (3.52, 5.09, 0.00); H (1.55, 4.96, -0.06); C (0.64, 4.40, -0.09); N (-0.25, 3.66, -0.11); O (-1.20, 2.90, -0.13); H (-3.15, 1.92, 0.01); C (-3.29, 0.85, 0.20); N (-4.63, 0.44, 0.17); O (-0.92, -2.48, -0.52); H (-4.16, -3.39, 0.12); C (-3.14, -3.15, -0.09); N (-2.05, -2.82, -0.29); O (4.42, -3.36, 0.23); H (1.02, -3.09, -0.07); C (2.06, -3.25, 0.09); N (3.22, -3.29, 0.14)

Cube of single atoms of Si, Si19

Start (Å):
Si 0.11 -0.05 0.06
Si 2.25 -0.04 0.04
Si 4.42 0.09 0.04
Si 4.77 1.97 -0.01
Si 4.74 4.16 0.02
Si 3.02 4.73 0.05
Si 0.81 4.79 0.08
Si 0.08 3.18 -0.04
Si -0.04 -0.02 3.43
Si 3.12 -0.01 4.63
Si 4.72 0.79 4.64
Si 4.74 2.94 4.67
Si 4.18 4.59 4.74
Si 1.90 4.73 4.68
Si 0.04 4.46 4.72
Si -0.08 2.24 4.67
Si 4.58 0.03 2.27
Si 4.61 4.69 2.36
Si 0.06 4.61 2.42

Relaxed: Si19
Energy released: 2683 kJ/mol, ±2%

Ladder of single atoms of Al, Cl and H, Al5H6Cl5

Start (Å):
H 0.01 1.44 0.08
Al -0.07 3.17 -0.07
Cl 0.04 4.68 -0.05
H -0.00 6.10 0.01
Al -0.02 7.64 -0.03
Cl -0.02 9.15 -0.03
H 3.25 0.05 -0.07
Al 3.24 1.53 -0.04
Cl 3.19 3.10 0.03
H 3.19 4.74 0.14
Al 3.30 6.12 0.07
Cl 3.21 7.58 -0.07
H 3.24 9.18 -0.01
Al 1.66 1.84 0.04
Cl 1.52 4.87 -0.02
H 1.62 7.74 -0.06

Relaxed: Al3H2Cl3, Al2H3Cl2 and H
Energy released: 74.2 eV, ±2%

Heated to 2200 K, 1.5 ps at each temperature: AlH2Cl, AlHCl2, AlH2, AlCl2 and AlH

Tree of single atoms of Ca and F, Ca5F6

Start (Å):
Ca -0.05 2.33 0.02
F -0.00 4.79 -0.05
F -0.07 7.13 -0.09
Ca 0.03 9.58 0.10
F 0.07 12.04 -0.03
F -5.22 5.15 0.02
F -2.58 4.27 0.01
Ca 2.59 4.24 0.03
Ca 5.18 5.18 -0.01
Ca -3.55 9.40 -0.00
F 3.50 9.48 -0.07

Relaxed: Ca5F6
Energy released: 2247 kJ/mol, ±2%

Heated to 2200 K, 1.5 ps at each temperature: Ca4F6 and Ca